# Calculated electron affinities of radicals (isolated molecules, 298.15 K, from a machine-learned potential, ±2 kJ/mol)

radical                                      anion                                         electron affinity (kJ/mol)
[NH]c1ccc2nc(CN)[nH]c2c1                     [NH-]c1ccc2nc(CN)[nH]c2c1                     146
CCCC(O)[CH]C#N                               CCCC(O)[CH-]C#N                               188
Nc1nc(C(F)[C](O)C=O)c(OC(F)(F)F)n1C(F)(F)F   Nc1nc(C(F)[C-](O)C=O)c(OC(F)(F)F)n1C(F)(F)F   192
COCC([O])CO[N+](=O)[O-]                      COCC([O-])CO[N+](=O)[O-]                      252
CCCC([O])CC#N                                CCCC([O-])CC#N                                257
NCC1=Nc2ccc(N)cc2[N]1                        NCc1nc2ccc(N)cc2[n-]1                         263
Nc1nc(C(F)C([O])C=O)c(OC(F)(F)F)n1C(F)(F)F   Nc1nc(C(F)C([O-])C=O)c(OC(F)(F)F)n1C(F)(F)F   280
[NH]c1nc(C(F)C(O)C=O)c(OC(F)(F)F)n1C(F)(F)F  [NH-]c1nc(C(F)C(O)C=O)c(OC(F)(F)F)n1C(F)(F)F  298